Computed forces (±0.009 eV/Å), one bond to hydrogen stretched or pressed. Atoms in the order of the SMILES, hydrogens last

| molecule | bond | relaxed length (Å) | length (Å) | force on H, away from its neighbour (eV/Å) | energy above the relaxed shape (eV) |
| --- | --- | --- | --- | --- | --- |
| N#Cc1ccc(-c2ccc(Cl)s2)cc1 | C14–H20 | 1.080 | 0.951 | 6.699 | 0.381 |
| CCc1nccc(S(C)(=O)=O)n1 | C2–H17 | 1.090 | 1.002 | 3.733 | 0.150 |